Conformers (calculated, isolated molecules, atoms numbered as in the SMILES, hydrogens last, machine-learned potential, ±0.4 kJ/mol)

**CCC/C=N\CS**

| conformer | shape | energy above the lowest (kJ/mol) |
| --- | --- | --- |
| 1 | C1-C2-C3-C4 -177°; C2-C3-C4-N5 -115°; C4-N5-C6-S7 78°; N5-C6-S7-H18 57° | 0.0 |
| 2 | C1-C2-C3-C4 -69°; C2-C3-C4-N5 114°; C4-N5-C6-S7 82°; N5-C6-S7-H18 57° | 0.7 |
| 3 | C1-C2-C3-C4 178°; C2-C3-C4-N5 100°; C4-N5-C6-S7 87°; N5-C6-S7-H18 54° | 1.6 |
| 4 | C1-C2-C3-C4 68°; C2-C3-C4-N5 -114°; C4-N5-C6-S7 -93°; N5-C6-S7-H18 68° | 3.5 |

**CCC/C=N/CSC**

| conformer | shape | energy above the lowest (kJ/mol) |
| --- | --- | --- |
| 1 | C1-C2-C3-C4 -179°; C2-C3-C4-N5 -1°; C4-N5-C6-S7 -115°; N5-C6-S7-C8 -65° | 0.0 |
| 2 | C1-C2-C3-C4 -70°; C2-C3-C4-N5 -11°; C4-N5-C6-S7 -117°; N5-C6-S7-C8 -66° | 0.2 |
| 3 | C1-C2-C3-C4 -177°; C2-C3-C4-N5 -119°; C4-N5-C6-S7 114°; N5-C6-S7-C8 65° | 0.9 |
| 4 | C1-C2-C3-C4 -72°; C2-C3-C4-N5 -7°; C4-N5-C6-S7 115°; N5-C6-S7-C8 66° | 1.1 |
| 5 | C1-C2-C3-C4 65°; C2-C3-C4-N5 -121°; C4-N5-C6-S7 115°; N5-C6-S7-C8 66° | 1.2 |

**CCC/C=N/C[N+](=O)[O-]**

| conformer | shape | energy above the lowest (kJ/mol) |
| --- | --- | --- |
| 1 | C1-C2-C3-C4 -64°; C2-C3-C4-N5 117°; C4-N5-C6-N7 109°; N5-C6-N7-O8 136° | 0.0 |
| 2 | C1-C2-C3-C4 179°; C2-C3-C4-N5 111°; C4-N5-C6-N7 105°; N5-C6-N7-O8 139° | 1.7 |
| 3 | C1-C2-C3-C4 -178°; C2-C3-C4-N5 -122°; C4-N5-C6-N7 105°; N5-C6-N7-O8 -46° | 2.4 |
| 4 | C1-C2-C3-C4 -66°; C2-C3-C4-N5 121°; C4-N5-C6-N7 -112°; N5-C6-N7-O8 45° | 2.7 |

**CCC/C=N\C[N+](=O)[O-]**

| conformer | shape | energy above the lowest (kJ/mol) |
| --- | --- | --- |
| 1 | C1-C2-C3-C4 -178°; C2-C3-C4-N5 -124°; C4-N5-C6-N7 83°; N5-C6-N7-O8 -36° | 0.0 |
| 2 | C1-C2-C3-C4 -68°; C2-C3-C4-N5 127°; C4-N5-C6-N7 79°; N5-C6-N7-O8 -31° | 0.3 |
| 3 | C1-C2-C3-C4 -68°; C2-C3-C4-N5 122°; C4-N5-C6-N7 79°; N5-C6-N7-O8 156° | 0.4 |
| 4 | C1-C2-C3-C4 177°; C2-C3-C4-N5 131°; C4-N5-C6-N7 81°; N5-C6-N7-O8 -33° | 1.3 |
| 5 | C1-C2-C3-C4 180°; C2-C3-C4-N5 102°; C4-N5-C6-N7 -174°; N5-C6-N7-O8 -91° | 3.7 |

**CCC/C=N/Cc1ccccc1**

| conformer | shape | energy above the lowest (kJ/mol) |
| --- | --- | --- |
| 1 | C1-C2-C3-C4 -66°; C2-C3-C4-N5 115°; C4-N5-C6-C7 118°; N5-C6-C7-C8 56° | 0.0 |
| 2 | C1-C2-C3-C4 -66°; C2-C3-C4-N5 112°; C4-N5-C6-C7 112°; N5-C6-C7-C8 57° | 0.0 |
| 3 | C1-C2-C3-C4 -66°; C2-C3-C4-N5 114°; C4-N5-C6-C7 112°; N5-C6-C7-C8 -80° | 0.5 |
| 4 | C1-C2-C3-C4 -65°; C2-C3-C4-N5 120°; C4-N5-C6-C7 116°; N5-C6-C7-C8 -82° | 0.6 |
| 5 | C1-C2-C3-C4 65°; C2-C3-C4-N5 -125°; C4-N5-C6-C7 119°; N5-C6-C7-C8 49° | 1.2 |

**CCC/N=C\CC#N**

| conformer | shape | energy above the lowest (kJ/mol) |
| --- | --- | --- |
| 1 | C1-C2-C3-N4 -65°; C2-C3-N4-C5 176°; N4-C5-C6-C7 179° | 0.0 |
| 2 | C1-C2-C3-N4 -69°; C2-C3-N4-C5 106°; N4-C5-C6-C7 -136° | 1.4 |
| 3 | C1-C2-C3-N4 -69°; C2-C3-N4-C5 111°; N4-C5-C6-C7 101° | 2.9 |
| 4 | C1-C2-C3-N4 -174°; C2-C3-N4-C5 -91°; N4-C5-C6-C7 131° | 3.1 |